Dissociation curves of COCN=C=N and acetamide (CC(N)=O), H···O, calculated (isolated molecules, molecules kept rigid in the shapes that they have in contact, zero with the same shapes far apart, machine-learned potential, ±0.004 eV)

distance (Å)  energy (eV)
1.53          -0.265
1.73          -0.466
1.93          -0.513
2.13          -0.486
2.33          -0.430
2.63          -0.335
2.93          -0.251
3.43          -0.153
3.93          -0.094
4.93          -0.039
5.93          -0.019
7.93          -0.007